## K4 clusters (±0.5 kcal/mol), calculated

isomer  shape    relative energy (kcal/mol)
A       flat     0
B       compact  5

Isomer A (Å):
atom,x,y,z
K,2.570,0.669,-0.095
K,-0.663,-2.189,0.709
K,3.463,2.462,-3.981
K,0.227,-0.373,-3.195

Isomer B (Å):
K 5.118 -9.226 5.556
K -0.176 -9.496 3.532
K 5.164 -10.189 1.742
K 2.231 -6.504 2.621